Calculated bond dissociation enthalpies (isolated molecules, 298.15 K, machine-learned potential, ±0.5 kcal/mol)

C=CCC(=NO)[N+](=O)[O-]

bond	radicals formed	bond dissociation enthalpy (kcal/mol)
C-N	C=CC[C]=NO + O=[N+][O-]	60.3
N-O	C=CCC(=[N])[N+](=O)[O-] + [OH]	63.4
C-H	C=C[CH]C(=NO)[N+](=O)[O-] + [H]	82.7
O-H	C=CCC(=N[O])[N+](=O)[O-] + [H]	84.1
C-C	[CH]=C + [CH2]C(=NO)[N+](=O)[O-]	86.9
C-C	[CH2]C=C + O=[N+]([O-])[C]=NO	89.7
C-H	C=[C]CC(=NO)[N+](=O)[O-] + [H]	109.2
C-H	[CH]=CCC(=NO)[N+](=O)[O-] + [H]	111.6

CC(=O)Nc1cc(N(C)C)[nH]n1

bond	radicals formed	bond dissociation enthalpy (kcal/mol)
C-N	C[N]c1cc(NC(C)=O)n[nH]1 + [CH3]	65.0
N-H	CC(=O)NC1=N[N]C(N(C)C)=C1 + [H]	83.0
C-N	C[C]=O + CN(C)c1cc([NH])n[nH]1	83.6
C-C	[CH3] + CN(C)c1cc(N[C]=O)n[nH]1	88.4
C-H	[CH2]N(C)c1cc(NC(C)=O)n[nH]1 + [H]	92.7
N-H	CC(=O)[N]c1cc(N(C)C)[nH]n1 + [H]	97.4
C-H	[CH2]C(=O)Nc1cc(N(C)C)[nH]n1 + [H]	97.9
C-N	CC(=O)Nc1c[c][nH]n1 + C[N]C	101.9
C-N	CC([NH])=O + CN(C)c1c[c]n[nH]1	116.4
C-H	CC(=O)Nc1[c]c(N(C)C)[nH]n1 + [H]	121.5

CC(c1nnsn1)c1nnns1

bond	radicals formed	bond dissociation enthalpy (kcal/mol)
C-C	[CH3] + [CH](c1nnsn1)c1nnns1	72.6
C-H	C[C](c1nnsn1)c1nnns1 + [H]	79.6
C-C	C[CH]c1nnsn1 + [c]1nnns1	94.9
C-C	C[CH]c1nnns1 + [c]1nnsn1	95.9
C-H	[CH2]C(c1nnsn1)c1nnns1 + [H]	103.6

CC(=O)OCC(S)C(=O)NCS

bond	radicals formed	bond dissociation enthalpy (kcal/mol)
C-S	[CH2]NC(=O)C(S)COC(C)=O + [SH]	70.1
C-S	CC(=O)OC[CH]C(=O)NCS + [SH]	70.4
C-C	[CH2]OC(C)=O + O=C([CH]S)NCS	80.4
C-C	CC(=O)OC[CH]S + O=[C]NCS	82.9
C-H	CC(=O)OC[C](S)C(=O)NCS + [H]	87.7
S-H	CC(=O)OCC(S)C(=O)NC[S] + [H]	88.8
S-H	CC(=O)OCC([S])C(=O)NCS + [H]	89.5
C-O	CC([O])=O + [CH2]C(S)C(=O)NCS	91.0
C-N	CC(=O)OCC(S)C([NH])=O + [CH2]S	93.1
C-H	CC(=O)OCC(S)C(=O)N[CH]S + [H]	93.6
C-C	[CH3] + O=[C]OCC(S)C(=O)NCS	96.5
C-H	[CH2]C(=O)OCC(S)C(=O)NCS + [H]	98.9
C-N	CC(=O)OCC(S)[C]=O + [NH]CS	100.3
C-O	C[C]=O + [O]CC(S)C(=O)NCS	101.8
C-H	CC(=O)O[CH]C(S)C(=O)NCS + [H]	102.4
N-H	CC(=O)OCC(S)C(=O)[N]CS + [H]	109.1

c1ccc(OCC2CC2)cc1

bond	radicals formed	bond dissociation enthalpy (kcal/mol)
C-O	[O]c1ccccc1 + [CH2]C1CC1	64.5
C-H	[CH](Oc1ccccc1)C1CC1 + [H]	94.5
C-C	[CH2]Oc1ccccc1 + [CH]1CC1	97.0
C-O	[c]1ccccc1 + [O]CC1CC1	101.3
C-H	c1ccc(OC[C]2CC2)cc1 + [H]	107.8
C-H	[CH]1CC1COc1ccccc1 + [H]	108.9
C-H	[c]1cccc(OCC2CC2)c1 + [H]	112.3
C-H	[c]1ccccc1OCC1CC1 + [H]	112.4
C-H	[c]1ccc(OCC2CC2)cc1 + [H]	113.6